Calculated isomers (gas phase, 298.15 K):

C8H15ClN2S (±0.2 kcal/mol)

isomer	enthalpy above the lowest of these (kcal/mol)
Cl[C@H]1NC[C@H]2SCCCC[C@@H]2N1	0.0
Cl[C@H]1NC[C@@H]2SCCCC[C@@H]2N1	0.4
Cl[C@H]1NC[C@H]2SCCCC[C@H]2N1	6.2
Cl[C@H]1NC[C@@H]2SCCCC[C@H]2N1	7.0

C8H5BrN2 (±0.5 kcal/mol)

isomer	enthalpy above the lowest of these (kcal/mol)
Brc1ncnc2ccccc12	0.0
Brc1ccc2nnccc2c1	25.1
Brc1cccc2ccnnc12	27.3

C16H20N2 (±0.3 kcal/mol)

isomer	enthalpy above the lowest of these (kcal/mol)
C[C@H](c1cc2ccccc2[nH]1)[C@@]12CCNC[C@@H]1C2	0.0
C[C@H](c1cc2ccccc2[nH]1)[C@]12CCNC[C@H]1C2	1.3
C[C@H](c1cc2ccccc2[nH]1)[C@]12CCNC[C@@H]1C2	36.8
C[C@H](c1cc2ccccc2[nH]1)[C@@]12CCNC[C@H]1C2	38.0

C14H20N4O4 (±0.3 kcal/mol)

isomer	enthalpy above the lowest of these (kcal/mol)
O=C(Cc1ncco1)[C@H]1CNCC[C@@]2([N+](=O)[O-])CCCN[C@H]12	0.0
O=C(Cc1ncco1)[C@H]1CNCC[C@@]2([N+](=O)[O-])CCCN[C@@H]12	2.9
O=C(Cc1ncco1)[C@H]1CNCC[C@]2([N+](=O)[O-])CCCN[C@H]12	3.3
O=C(Cc1ncco1)[C@H]1CNCC[C@]2([N+](=O)[O-])CCCN[C@@H]12	7.0